**Reaction enthalpies from bond strengths, calculated (gas phase, 298.15 K, bond dissociation enthalpies in kJ/mol, machine-learned potential, ±2 kJ/mol)**

CCC(Cl)c1ccc([N+](=O)[O-])cc1 + C -> CCC(Cl)c1ccc(C)cc1 + O=[NH+][O-]
Broken: C-N in CCC(Cl)c1ccc([N+](=O)[O-])cc1 308, C-H in C 438
Formed: C-C in CCC(Cl)c1ccc(C)cc1 433, N-H in O=[NH+][O-] 294
ΔH = 746 - 727 = 19 kJ/mol

CCC(Cl)c1cccs1 + N -> NCC(Cl)c1cccs1 + C
Broken: C-C in CCC(Cl)c1cccs1 379, N-H in N 449
Formed: C-N in NCC(Cl)c1cccs1 364, C-H in C 438
ΔH = 828 - 802 = 26 kJ/mol

CCC(O)Cl + N -> CN + CC(O)Cl
Broken: C-C in CCC(O)Cl 379, N-H in N 449
Formed: C-N in CN 352, C-H in CC(O)Cl 429
ΔH = 828 - 781 = 47 kJ/mol

CCC(S)Cl + OO -> OC(S)Cl + CCO
Broken: C-C in CCC(S)Cl 350, O-O in OO 210
Formed: C-O in OC(S)Cl 382, C-O in CCO 393
ΔH = 560 - 775 = -215 kJ/mol

CCCCC(Cl)Cc1ccccc1 + O -> CCCCC(O)Cl + Cc1ccccc1
Broken: C-C in CCCCC(Cl)Cc1ccccc1 321, O-H in O 496
Formed: C-O in CCCCC(O)Cl 403, C-H in Cc1ccccc1 375
ΔH = 817 - 778 = 39 kJ/mol